Computed enthalpies of isomers (gas phase, 298.15 K)

C9H12N2O (±2 kJ/mol)

isomer	relative enthalpy (kJ/mol)
CC(C)c1cncc(C(N)=O)c1	0.0
CCc1cc(NC(C)=O)ccn1	3.0
CC(=O)Nc1ccc(CN)cc1	18.6
CN(C)c1cccc(C(N)=O)c1	37.6
NCCC(=O)c1cccc(N)c1	48.4
CN(C)C(=O)Cc1ccncc1	64.6
N#CN1CC[C@H](C2CC2)CC1=O	160.6
C=C[C@H](N/C=C/CC#N)[C@H]1CO1	333.0

C7H11FO3S (±0.9 kJ/mol)

isomer	relative enthalpy (kJ/mol)
CS(=O)(=O)[C@H]1C[C@H](F)CCC1=O	0.0
CS(=O)(=O)[C@H]1C[C@@H](F)CCC1=O	8.4

C8H5FN4O4 (±1.1 kJ/mol)

isomer	relative enthalpy (kJ/mol)
O=[N+]([O-])c1cnoc1/C(O)=C(\F)c1cc[nH]n1	0.0
O=[N+]([O-])c1cnoc1/C(O)=C(/F)c1cc[nH]n1	14.0

C4H4BClN4O4 (±1 kJ/mol)

isomer	relative enthalpy (kJ/mol)
O=COB(O)n1c(Cl)nnc1/C=N/O	0.0
O=COB(O)n1c(Cl)nnc1/C=N\O	19.7

C5H10ClOP (±0.8 kJ/mol)

isomer	relative enthalpy (kJ/mol)
CP(C)CO/C=C\Cl	0.0
CP(C)CO/C=C/Cl	0.1

C8H15NO2 (±0.9 kJ/mol)

isomer	relative enthalpy (kJ/mol)
CC(=O)[C@H]1C[C@@](C)(O)CN1C	0.0
CC(=O)[C@H]1C[C@](C)(O)CN1C	9.3

C9H13F3O (±1 kJ/mol)

isomer	relative enthalpy (kJ/mol)
CC(C)(C)/C=C/C(=O)CC(F)(F)F	0.0
CC(C)(C)/C=C\C(=O)CC(F)(F)F	23.0

C10H11N5O4 (±3 kJ/mol)

isomer	relative enthalpy (kJ/mol)
COC(=O)n1cnc(C(=O)O)c1[C@H](C)c1nnc[nH]1	0.0
c1ncc(COc2nnc(O[C@H]3COCO3)[nH]2)cn1	251.3
CNc1cc(Oc2nnc([N+](=O)[O-])cc2O)n(C)c1	534.9
COc1cc(COCCO)n(C#Cc2nnno2)n1	628.7